## Vibrations, computed (isolated molecules, harmonic)

### C=C/C=C\[C@H](O)CF, C6H9FO

Frequencies (harmonic, cm-1): 37, 111, 127, 174, 198, 284, 343, 388, 421, 472, 513, 658, 687, 801, 899, 932, 934, 985, 1027, 1030, 1049, 1107, 1134, 1178, 1246, 1271, 1275, 1327, 1347, 1379, 1416, 1435, 1481, 1502, 1643, 1704, 3025, 3067, 3133, 3149, 3157, 3170, 3186, 3246, 3825
Zero-point energy: 368 kJ/mol
Entropy at 298.15 K (vibrations below 60 cm^-1 counted as 60): 386.6 J/(mol K)
Rotational constants (GHz): 3.718, 1.011, 0.863

### C=CC[C@H]1CC[C@H](C=O)C1=O, C9H12O2

Frequencies (harmonic, cm-1): 31, 70, 72, 95, 151, 164, 211, 274, 296, 357, 413, 470, 537, 557, 639, 671, 708, 774, 847, 890, 911, 923, 937, 956, 980, 997, 1017, 1039, 1067, 1128, 1149, 1177, 1179, 1202, 1247, 1259, 1277, 1310, 1318, 1326, 1346, 1358, 1377, 1412, 1460, 1489, 1501, 1513, 1695, 1769, 1798, 2972, 2996, 3032, 3034, 3037, 3068, 3084, 3120, 3128, 3138, 3147, 3237
Zero-point energy: 504 kJ/mol
Entropy at 298.15 K (vibrations below 60 cm^-1 counted as 60): 438.6 J/(mol K)
Rotational constants (GHz): 2.565, 0.588, 0.513